Calculated positions (Å) and forces (eV/Å, ±0.009), a distorted molecule. Atoms in the order of the SMILES, hydrogens last

CCCNC(=O)[C@@H](N)CC(C)=O:

Energy above the relaxed shape: 5.74 eV

C1: at (-1.37, -0.49, -2.97); force (6.69, 0.89, 8.93)
C2: at (-0.87, 1.06, -2.23); force (1.60, 0.66, -5.23)
C3: at (-1.74, 1.61, -1.08); force (-0.10, -1.88, -3.30)
N4: at (-1.51, 0.60, -0.10); force (-0.20, 1.00, 2.44)
C5: at (-0.46, 0.88, 0.74); force (-0.77, -2.27, 0.55)
O6: at (0.31, 1.81, 0.69); force (-0.08, 0.65, -0.48)
C7: at (-0.25, -0.22, 1.78); force (-5.90, -0.66, 2.45)
N8: at (-1.25, -1.41, 1.42); force (3.66, -2.74, 3.44)
C9: at (1.10, -0.49, 2.17); force (1.09, -1.89, 2.47)
C10: at (1.80, -0.96, 0.97); force (-0.30, -0.32, -3.60)
C11: at (3.16, -0.46, 0.98); force (2.58, -0.13, 0.50)
O12: at (1.32, -1.57, -0.06); force (1.35, 1.94, 4.26)
H13: at (-0.62, -0.73, -3.61); force (1.23, -0.30, -3.17)
H14: at (-2.31, -0.27, -3.00); force (-5.58, -0.02, -1.31)
H15: at (-0.95, -1.24, -2.01); force (-2.10, 1.72, -2.45)
H16: at (0.28, 1.01, -2.06); force (-2.21, 0.14, 0.14)
H17: at (-1.01, 1.78, -3.24); force (0.42, -1.48, 2.56)
H18: at (-2.74, 1.39, -1.52); force (0.11, 0.88, 0.79)
H19: at (-1.54, 2.69, -0.90); force (-0.20, -1.14, 0.51)
H20: at (-2.19, -0.19, 0.07); force (1.66, 1.43, 0.11)
H21: at (-0.66, 0.08, 2.84); force (-0.19, 0.32, -2.13)
H22: at (-1.21, -1.95, 2.43); force (-0.78, 1.62, -2.85)
H23: at (-0.61, -2.16, 0.94); force (-1.28, 1.90, 0.24)
H24: at (1.47, 0.48, 2.67); force (0.24, -1.52, -1.22)
H25: at (1.23, -1.34, 3.05); force (-0.57, 1.96, -2.10)
H26: at (3.43, 0.55, 0.74); force (-1.23, 1.22, -0.64)
H27: at (3.64, -0.43, 1.97); force (-0.36, -0.95, -0.27)
H28: at (3.69, -1.00, 0.25); force (1.22, -1.03, -0.63)

Bond to hydrogen, length, relaxed length, force on H away from its neighbour:
C1–H13 1.01 1.09 2.98
C1–H14 0.97 1.08 5.47
C1–H15 1.29 1.09 -3.51
C2–H16 1.16 1.08 -2.17
C2–H17 1.25 1.10 -2.97
C3–H18 1.11 1.09 -0.58
C3–H19 1.11 1.09 -1.06
N4–H20 1.06 1.01 -2.12
C7–H21 1.18 1.09 -1.77
N8–H22 1.15 1.01 -3.30
N8–H23 1.10 1.01 -2.15
C9–H24 1.15 1.08 -1.73
C9–H25 1.23 1.09 -2.92
C11–H26 1.07 1.09 0.98
C11–H27 1.10 1.09 -0.43
C11–H28 1.05 1.09 1.58